Calculated positions (Å), relaxed positions (Å), forces (kcal/mol/Å, ±0.2) and work on the way back, half of force times distance (kcal/mol), a distorted molecule. Atoms in the order of the SMILES, hydrogens last

C#CC/C=C\[C@H](CC)OC=C:

atom  x (Å)   y (Å)   z (Å)   x0 (Å)  y0 (Å)  z0 (Å)  Fx (kcal/mol/Å)  Fy (kcal/mol/Å)  Fz (kcal/mol/Å)  work (kcal/mol)
C1    3.537   -0.010  1.925   3.534   0.051   2.005   -209.8           17.4             3.7              1.0
C2    2.270   0.187   2.016   2.332   0.109   1.941   138.5            -11.1            -17.8            5.4
C3    0.792   0.235   1.879   0.872   0.152   1.836   88.4             16.8             -28.9            3.5
C4    0.435   -0.977  1.249   0.329   -1.087  1.175   -67.7            -132.8           -44.7            12.5
C5    -0.419  -1.041  0.192   -0.365  -1.131  0.039   22.7             -48.0            -42.1            6.0
C6    -0.751  0.142   -0.755  -0.787  0.027   -0.816  35.4             -9.4             15.6             -0.6
C7    -2.210  0.387   -0.610  -2.258  0.370   -0.621  -96.7            7.7              10.1             2.2
C8    -2.731  1.066   0.843   -2.544  0.944   0.759   436.8            -29.0            -85.3            46.2
O9    -0.649  -0.285  -2.106  -0.647  -0.315  -2.195  16.4             -9.8             -57.0            2.7
C10   0.612   -0.328  -2.778  0.611   -0.338  -2.702  -39.1            7.4              71.4             2.7
C11   1.664   -0.162  -2.027  1.764   -0.101  -2.075  145.6            26.8             -62.8            9.6
H12   4.498   0.186   2.090   4.593   0.006   2.065   78.3             7.5              9.8              2.9
H13   0.498   0.125   2.841   0.451   0.241   2.840   -40.4            20.1             70.4             2.1
H14   0.534   1.093   1.276   0.576   1.050   1.297   -10.7            8.2              13.8             -0.3
H15   0.639   -2.058  1.727   0.553   -2.017  1.684   -2.8             66.1             -15.9            1.8
H16   -0.774  -2.151  -0.316  -0.697  -2.094  -0.333  23.9             77.2             38.6             2.8
H17   -0.004  1.079   -0.622  -0.179  0.914   -0.617  -45.7            -42.5            -0.8             7.5
H18   -2.898  -0.662  -0.790  -2.849  -0.531  -0.792  51.8             65.8             7.9              5.6
H19   -2.504  1.139   -1.411  -2.533  1.088   -1.395  1.7              -25.0            19.0             0.8
H20   -2.185  0.523   1.569   -2.272  0.238   1.544   -6.3             -34.9            26.2             4.9
H21   -3.575  0.967   0.868   -3.601  1.177   0.867   -378.4           -10.9            19.7             3.8
H22   -2.042  1.863   0.880   -1.982  1.864   0.924   -21.8            56.6             -1.6             -0.7
H23   0.710   -0.502  -3.818  0.578   -0.577  -3.755  -23.2            -4.3             -15.9            1.2
H24   1.756   0.098   -1.017  1.850   0.113   -1.022  -5.2             -1.2             25.9             -0.3
H25   2.873   0.002   -2.630  2.671   -0.149  -2.656  -91.8            -18.7            40.7             10.2

Sum of the work: 133.5 kcal/mol. Energy above the relaxed shape: 145.4 kcal/mol